A relaxed molecule: computed positions (pm); atoms in the order of the SMILES, hydrogens last

## COC(=O)[C@@H]1O[C@H]1C1CC1

atom,x (pm),y (pm),z (pm)
C1,-74.5,392.6,33.9
O2,-8.5,266.5,51.1
C3,-41.0,174.4,-40.9
O4,-117.4,192.8,-131.7
C5,28.4,45.4,-11.9
O6,59.8,-33.4,-126.4
C7,-42.6,-80.4,-39.8
C8,-13.7,-204.7,36.3
C9,43.1,-322.5,-38.0
C10,128.4,-246.3,59.6
H11,-38.8,455.3,114.7
H12,-49.0,435.4,-62.6
H13,-182.3,379.6,39.8
H14,104.1,47.6,65.4
H15,-141.9,-70.7,-82.4
H16,-85.1,-226.2,114.7
H17,64.5,-308.0,-142.8
H18,8.9,-421.1,-10.4
H19,152.1,-292.9,153.9
H20,205.5,-183.4,17.5